**Conformers, calculated (gas phase, atoms numbered as in the SMILES, hydrogens last, ±0.004 eV)**

**NC(=O)CC(=O)Cc1ccccc1**

conformer: shape | relative energy (eV)
1: H14-N1-C2-O3 -166°; N1-C2-C4-C5 -40°; C2-C4-C5-O6 36°; C4-C5-C7-C8 -59°; C5-C7-C8-C9 -70°; hydrogen bond N1-H···O6 2.00 Å | 0.000
2: H14-N1-C2-O3 9°; N1-C2-C4-C5 45°; C2-C4-C5-O6 -46°; C4-C5-C7-C8 60°; C5-C7-C8-C9 72°; hydrogen bond N1-H···O6 2.04 Å | 0.000
3: H14-N1-C2-O3 -167°; N1-C2-C4-C5 -42°; C2-C4-C5-O6 43°; C4-C5-C7-C8 68°; C5-C7-C8-C9 65°; hydrogen bond N1-H···O6 2.02 Å | 0.006
4: H14-N1-C2-O3 -7°; N1-C2-C4-C5 -96°; C2-C4-C5-O6 105°; C4-C5-C7-C8 -63°; C5-C7-C8-C9 100° | 0.022

**NCC(=O)CB(O)O**

1: H9-N1-C2-C3 -56°; N1-C2-C3-O4 2°; C2-C3-C5-B6 -141°; C3-C5-B6-O7 -27°; C5-B6-O7-H15 3°; hydrogen bond O7-H···O4 1.93 Å | 0.000
2: H9-N1-C2-C3 -78°; N1-C2-C3-O4 144°; C2-C3-C5-B6 -148°; C3-C5-B6-O7 160°; C5-B6-O7-H15 178°; hydrogen bond O8-H···O4 1.90 Å | 0.104
3: H9-N1-C2-C3 -62°; N1-C2-C3-O4 -112°; C2-C3-C5-B6 -130°; C3-C5-B6-O7 -32°; C5-B6-O7-H15 3°; hydrogen bond O7-H···O4 1.97 Å | 0.114
4: H9-N1-C2-C3 65°; N1-C2-C3-O4 7°; C2-C3-C5-B6 87°; C3-C5-B6-O7 159°; C5-B6-O7-H15 178° | 0.286
5: H9-N1-C2-C3 -27°; N1-C2-C3-O4 15°; C2-C3-C5-B6 89°; C3-C5-B6-O7 -50°; C5-B6-O7-H15 179° | 0.330

16
NCC(=O)CB(O)O conformer 1, 0.000 eV
N 1.72 1.92 1.46
C 1.31 0.57 1.14
C 0.00 0.42 0.39
O -0.65 1.39 0.06
C -0.46 -0.98 0.09
B -1.12 -1.14 -1.34
O -1.73 -0.11 -1.98
O -1.08 -2.37 -1.92
H 1.76 2.47 0.61
H 1.00 2.36 2.03
H 1.24 -0.02 2.05
H 2.08 0.09 0.54
H -1.25 -1.20 0.81
H 0.33 -1.71 0.27
H -1.64 0.69 -1.44
H -1.53 -2.38 -2.77

16
NCC(=O)CB(O)O conformer 2, 0.104 eV
N -1.10 -2.20 0.37
C -1.23 -0.94 1.08
C -0.70 0.24 0.28
O -1.27 1.31 0.36
C 0.52 0.04 -0.57
B 1.44 1.32 -0.72
O 2.73 1.12 -1.11
O 0.99 2.58 -0.50
H -1.83 -2.29 -0.33
H -1.21 -2.97 1.01
H -2.23 -0.67 1.41
H -0.59 -0.99 1.97
H 1.07 -0.85 -0.26
H 0.15 -0.20 -1.58
H 3.20 1.96 -1.20
H 0.06 2.54 -0.21

16
NCC(=O)CB(O)O conformer 3, 0.114 eV
N 0.99 0.54 2.06
C 0.08 -0.59 1.89
C -0.64 -0.56 0.56
O -1.85 -0.36 0.50
C 0.17 -0.71 -0.69
B -0.14 0.41 -1.77
O -1.37 0.96 -1.89
O 0.87 0.81 -2.60
H 1.72 0.54 1.36
H 0.49 1.41 1.99
H -0.67 -0.57 2.68
H 0.65 -1.51 1.97
H -0.14 -1.66 -1.14
H 1.24 -0.79 -0.49
H -1.96 0.60 -1.21
H 0.57 1.47 -3.23

16
NCC(=O)CB(O)O conformer 4, 0.286 eV
N -1.39 -2.34 -0.79
C -1.28 -0.98 -0.30
C -0.22 -0.13 -0.97
O 0.40 -0.52 -1.93
C 0.03 1.23 -0.36
B 1.07 1.18 0.82
O 1.69 2.35 1.15
O 1.28 -0.01 1.45
H -0.54 -2.84 -0.57
H -1.43 -2.32 -1.80
H -2.24 -0.46 -0.44
H -1.09 -0.99 0.77
H 0.38 1.91 -1.13
H -0.90 1.63 0.05
H 2.31 2.30 1.89
H 1.93 0.01 2.16

**NCC(=O)C[C@H]1CO1**

1: H9-N1-C2-C3 -62°; N1-C2-C3-O4 -4°; C2-C3-C5-C6 -99°; C3-C5-C6-C7 -36° | 0.000
2: H9-N1-C2-C3 65°; N1-C2-C3-O4 3°; C2-C3-C5-C6 92°; C3-C5-C6-C7 -143° | 0.005
3: H9-N1-C2-C3 -171°; N1-C2-C3-O4 -160°; C2-C3-C5-C6 -92°; C3-C5-C6-C7 -41°; hydrogen bond N1-H···O8 2.26 Å | 0.015
4: H9-N1-C2-C3 55°; N1-C2-C3-O4 -3°; C2-C3-C5-C6 145°; C3-C5-C6-C7 -150° | 0.025
5: H9-N1-C2-C3 -58°; N1-C2-C3-O4 -2°; C2-C3-C5-C6 179°; C3-C5-C6-C7 94° | 0.029

17
NCC(=O)C[C@H]1CO1 conformer 1, 0.000 eV
N -2.45 -1.21 -0.76
C -1.04 -1.32 -0.48
C -0.20 -0.10 -0.81
O -0.66 0.88 -1.35
C 1.27 -0.17 -0.42
C 1.51 0.56 0.87
C 0.80 1.78 1.24
O 0.45 0.52 1.83
H -2.85 -0.46 -0.21
H -2.58 -0.93 -1.72
H -0.89 -1.53 0.58
H -0.62 -2.17 -1.02
H 1.58 -1.21 -0.31
H 1.86 0.28 -1.22
H 2.49 0.41 1.30
H 1.27 2.48 1.92
H 0.06 2.19 0.56

17
NCC(=O)C[C@H]1CO1 conformer 2, 0.005 eV
N 2.52 -0.15 1.63
C 1.11 -0.15 1.34
C 0.69 -0.89 0.08
O 1.48 -1.50 -0.61
C -0.78 -0.79 -0.30
C -0.95 0.36 -1.25
C -2.13 1.22 -1.20
O -0.89 1.66 -0.65
H 3.01 0.36 0.90
H 2.88 -1.09 1.58
H 0.56 -0.60 2.17
H 0.73 0.87 1.25
H -1.07 -1.72 -0.79
H -1.40 -0.63 0.58
H -0.41 0.28 -2.18
H -2.45 1.75 -2.09
H -2.90 1.01 -0.46

17
NCC(=O)C[C@H]1CO1 conformer 3, 0.015 eV
N -0.84 1.10 1.54
C 0.47 1.46 1.01
C 0.77 0.81 -0.33
O 1.91 0.71 -0.72
C -0.39 0.31 -1.16
C -0.65 -1.14 -0.86
C 0.43 -2.10 -0.67
O -0.29 -1.59 0.46
H -1.05 1.66 2.35
H -0.84 0.13 1.82
H 0.50 2.53 0.84
H 1.32 1.22 1.66
H -1.29 0.89 -0.93
H -0.13 0.42 -2.21
H -1.61 -1.53 -1.19
H 1.45 -1.75 -0.74
H 0.26 -3.15 -0.87

17
NCC(=O)C[C@H]1CO1 conformer 4, 0.025 eV
N 2.37 2.02 -0.85
C 1.06 1.41 -0.96
C 0.59 0.63 0.25
O 1.29 0.47 1.23
C -0.82 0.06 0.18
C -0.92 -1.26 0.87
C -1.88 -2.27 0.43
O -0.50 -2.39 0.10
H 3.05 1.31 -0.61
H 2.38 2.67 -0.07
H 0.31 2.18 -1.18
H 1.04 0.73 -1.81
H -1.48 0.79 0.66
H -1.13 -0.04 -0.86
H -0.58 -1.28 1.90
H -2.53 -2.04 -0.41
H -2.25 -3.00 1.13

**NCC(=O)CC=O**

1: H8-N1-C2-C3 -77°; N1-C2-C3-O4 165°; C2-C3-C5-C6 78°; C3-C5-C6-O7 -5° | 0.000
2: H8-N1-C2-C3 60°; N1-C2-C3-O4 0°; C2-C3-C5-C6 121°; C3-C5-C6-O7 -129° | 0.002
3: H8-N1-C2-C3 49°; N1-C2-C3-O4 -8°; C2-C3-C5-C6 -79°; C3-C5-C6-O7 6° | 0.010

14
NCC(=O)CC=O conformer 1, 0.000 eV
N -1.34 0.66 -0.69
C -0.88 -0.71 -0.89
C 0.46 -0.99 -0.22
O 0.85 -2.12 -0.07
C 1.31 0.19 0.21
C 0.80 0.80 1.49
O -0.21 0.46 2.06
H -1.72 0.76 0.24
H -2.08 0.87 -1.35
H -1.56 -1.49 -0.55
H -0.71 -0.87 -1.96
H 1.30 0.98 -0.54
H 2.33 -0.15 0.37
H 1.43 1.61 1.90

14
NCC(=O)CC=O conformer 2, 0.002 eV
N 1.34 -1.82 1.16
C 0.87 -0.47 0.94
C -0.35 -0.33 0.06
O -0.91 -1.28 -0.45
C -0.84 1.09 -0.20
C -0.83 1.37 -1.69
O -0.31 2.34 -2.17
H 1.59 -2.24 0.27
H 0.59 -2.39 1.52
H 0.64 0.00 1.90
H 1.66 0.14 0.51
H -1.88 1.13 0.14
H -0.25 1.84 0.32
H -1.33 0.60 -2.31

14
NCC(=O)CC=O conformer 3, 0.010 eV
N 1.86 1.37 -0.84
C 0.77 0.97 0.01
C -0.28 0.09 -0.63
O -0.28 -0.16 -1.82
C -1.35 -0.48 0.28
C -0.84 -1.66 1.08
O 0.31 -2.04 1.07
H 1.50 1.73 -1.71
H 2.40 0.55 -1.09
H 1.15 0.46 0.89
H 0.25 1.86 0.38
H -2.20 -0.80 -0.31
H -1.69 0.27 1.00
H -1.60 -2.17 1.69

**NCC(=O)CCc1ccccc1**

1: H13-N1-C2-C3 -47°; N1-C2-C3-O4 6°; C2-C3-C5-C6 110°; C3-C5-C6-C7 -59°; C5-C6-C7-C8 -80° | 0.000
2: H13-N1-C2-C3 63°; N1-C2-C3-O4 5°; C2-C3-C5-C6 -137°; C3-C5-C6-C7 68°; C5-C6-C7-C8 85° | 0.012
3: H13-N1-C2-C3 -58°; N1-C2-C3-O4 0°; C2-C3-C5-C6 180°; C3-C5-C6-C7 -179°; C5-C6-C7-C8 -89° | 0.036
4: H13-N1-C2-C3 56°; N1-C2-C3-O4 -2°; C2-C3-C5-C6 -117°; C3-C5-C6-C7 180°; C5-C6-C7-C8 -93° | 0.071

**NCC(=O)Cc1ccc(F)cc1**

1: H13-N1-C2-C3 -66°; N1-C2-C3-O4 -9°; C2-C3-C5-C6 -83°; C3-C5-C6-C7 -64° | 0.000
2: H13-N1-C2-C3 28°; N1-C2-C3-O4 -15°; C2-C3-C5-C6 -84°; C3-C5-C6-C7 -65° | 0.034
3: H13-N1-C2-C3 -57°; N1-C2-C3-O4 -4°; C2-C3-C5-C6 165°; C3-C5-C6-C7 -111° | 0.041
4: H13-N1-C2-C3 -29°; N1-C2-C3-O4 17°; C2-C3-C5-C6 -54°; C3-C5-C6-C7 -72° | 0.042